Torsional energies, computed (gas phase, the rest relaxed at each angle, atoms numbered as in the SMILES, hydrogens last, machine-learned potential, ±0.1 kcal/mol)

COc1ccc([C@@H]2C=N2)cc1:

| C1-O2-C3-C4 angle (degrees) | relative energy (kcal/mol) |
| --- | --- |
| 0 | 0.0 |
| 30 | 1.0 |
| 60 | 2.6 |
| 90 | 3.0 |
| 120 | 2.7 |
| 150 | 1.1 |
| 180 | 0.0 |
| 210 | 1.2 |
| 240 | 2.8 |
| 270 | 3.1 |
| 300 | 2.7 |
| 330 | 1.1 |

C#C[C@H]1C=C[C@@H](CC)C=C1:

| C5-C6-C7-C8 angle (degrees) | relative energy (kcal/mol) |
| --- | --- |
| 0 | 5.1 |
| 30 | 2.5 |
| 60 | 0.0 |
| 90 | 1.9 |
| 120 | 5.1 |
| 150 | 3.2 |
| 180 | 0.6 |
| 210 | 1.5 |
| 240 | 3.5 |
| 270 | 1.9 |
| 300 | 0.5 |
| 330 | 2.6 |